## Calculated conformers (gas phase, atoms numbered as in the SMILES, hydrogens last, from a machine-learned potential, ±0.004 eV)

### SCSSCc1ccncc1

conformer: shape | energy above the lowest (eV)
1: H12-S1-C2-S3 -67°; S1-C2-S3-S4 176°; C2-S3-S4-C5 91°; S3-S4-C5-C6 -59°; S4-C5-C6-C7 -75° | 0.000
2: H12-S1-C2-S3 72°; S1-C2-S3-S4 -173°; C2-S3-S4-C5 91°; S3-S4-C5-C6 -59°; S4-C5-C6-C7 99° | 0.002
3: H12-S1-C2-S3 -73°; S1-C2-S3-S4 178°; C2-S3-S4-C5 -91°; S3-S4-C5-C6 58°; S4-C5-C6-C7 -100° | 0.003
4: H12-S1-C2-S3 -65°; S1-C2-S3-S4 59°; C2-S3-S4-C5 89°; S3-S4-C5-C6 -59°; S4-C5-C6-C7 -72° | 0.011
5: H12-S1-C2-S3 -73°; S1-C2-S3-S4 61°; C2-S3-S4-C5 -96°; S3-S4-C5-C6 -61°; S4-C5-C6-C7 -74° | 0.059

### CC(C)(C)CC(=O)OCCc1ccccc1

1: C1-C2-C5-C6 173°; C2-C5-C6-O7 79°; C5-C6-O8-C9 173°; C6-O8-C9-C10 -165°; O8-C9-C10-C11 61° | 0.000
2: C1-C2-C5-C6 -175°; C2-C5-C6-O7 -77°; C5-C6-O8-C9 -177°; C6-O8-C9-C10 82°; O8-C9-C10-C11 -178° | 0.016
3: C1-C2-C5-C6 -173°; C2-C5-C6-O7 -78°; C5-C6-O8-C9 -177°; C6-O8-C9-C10 -83°; O8-C9-C10-C11 -180° | 0.026
4: C1-C2-C5-C6 -174°; C2-C5-C6-O7 -24°; C5-C6-O8-C9 -179°; C6-O8-C9-C10 77°; O8-C9-C10-C11 54° | 0.039
5: C1-C2-C5-C6 -172°; C2-C5-C6-O7 -76°; C5-C6-O8-C9 -178°; C6-O8-C9-C10 -173°; O8-C9-C10-C11 66° | 0.045

### NC(=O)C/C=C/CC(F)(F)F

1: H12-N1-C2-O3 1°; N1-C2-C4-C5 -28°; C2-C4-C5-C6 108°; C5-C6-C7-C8 110°; C6-C7-C8-F9 -180° | 0.000
2: H12-N1-C2-O3 -176°; N1-C2-C4-C5 -149°; C2-C4-C5-C6 129°; C5-C6-C7-C8 -119°; C6-C7-C8-F9 62° | 0.046
3: H12-N1-C2-O3 9°; N1-C2-C4-C5 100°; C2-C4-C5-C6 -124°; C5-C6-C7-C8 -121°; C6-C7-C8-F9 -58° | 0.051
4: H12-N1-C2-O3 -10°; N1-C2-C4-C5 -84°; C2-C4-C5-C6 -7°; C5-C6-C7-C8 -116°; C6-C7-C8-F9 -178° | 0.076

### COC(=O)COC(=O)[C@H](O)S(C)(=O)=O

1: C1-O2-C3-O4 0°; O2-C3-C5-O6 179°; C3-C5-O6-C7 -75°; C5-O6-C7-O8 -2°; O6-C7-C9-O10 -173°; hydrogen bond O10-H···O8 2.05 Å | 0.000
2: C1-O2-C3-O4 0°; O2-C3-C5-O6 168°; C3-C5-O6-C7 -73°; C5-O6-C7-O8 0°; O6-C7-C9-O10 31°; hydrogen bond O10-H···O13 2.24 Å | 0.052
3: C1-O2-C3-O4 1°; O2-C3-C5-O6 -179°; C3-C5-O6-C7 -75°; C5-O6-C7-O8 -1°; O6-C7-C9-O10 28°; hydrogen bond O10-H···O13 2.20 Å | 0.063
4: C1-O2-C3-O4 -5°; O2-C3-C5-O6 -9°; C3-C5-O6-C7 -68°; C5-O6-C7-O8 -7°; O6-C7-C9-O10 35° | 0.099
5: C1-O2-C3-O4 -1°; O2-C3-C5-O6 -178°; C3-C5-O6-C7 75°; C5-O6-C7-O8 3°; O6-C7-C9-O10 41° | 0.110

### C=CO[C@H](/C=C\C(N)=O)c1ccc(OC)cc1

1: C1-C2-O3-C4 -3°; C2-O3-C4-C5 -166°; O3-C4-C5-C6 140°; C5-C6-C7-N8 -167°; C6-C7-N8-H24 12° | 0.000
2: C1-C2-O3-C4 -1°; C2-O3-C4-C5 -77°; O3-C4-C5-C6 142°; C5-C6-C7-N8 -172°; C6-C7-N8-H24 175° | 0.007
3: C1-C2-O3-C4 -171°; C2-O3-C4-C5 -172°; O3-C4-C5-C6 140°; C5-C6-C7-N8 -168°; C6-C7-N8-H24 11° | 0.050
4: C1-C2-O3-C4 0°; C2-O3-C4-C5 -167°; O3-C4-C5-C6 88°; C5-C6-C7-N8 -39°; C6-C7-N8-H24 -176° | 0.085

### NC(=O)c1cc(C=O)n[nH]1

1: H11-N1-C2-O3 -179°; N1-C2-C4-C5 -1°; C5-C6-C7-O8 0° | 0.000
2: H11-N1-C2-O3 0°; N1-C2-C4-C5 0°; C5-C6-C7-O8 -180° | 0.180
3: H11-N1-C2-O3 9°; N1-C2-C4-C5 157°; C5-C6-C7-O8 0° | 0.220